Geometry and vibrations of BrCOc1ccccc1, C7H7BrO, calculated (gas phase, Å, at the energy minimum):

Frequencies (harmonic, cm-1): 43, 86, 192, 268, 312, 419, 476, 515, 555, 617, 624, 701, 764, 792, 833, 906, 961, 979, 1000, 1017, 1046, 1105, 1122, 1172, 1197, 1235, 1278, 1324, 1350, 1361, 1492, 1506, 1534, 1642, 1652, 3098, 3187, 3195, 3200, 3207, 3214, 3221
Zero-point energy: 325 kJ/mol
Entropy at 298.15 K (vibrations below 60 cm^-1 counted as 60): 380.0 J/(mol K)
Rotational constants (GHz): 3.043, 0.553, 0.499

16
BrCOc1ccccc1 C7H7BrO
C -1.6400 1.4305 -0.9222
H 0.5670 -1.1078 -1.3517
H -2.3676 2.0046 -1.4767
C -0.4993 0.9435 1.1452
H 2.7706 -1.8421 1.4231
Br 1.1232 -3.3547 0.3557
C -0.9084 0.4345 -1.5516
C 0.2334 -0.0481 0.4991
H -0.3208 1.1215 2.1956
H -1.9978 2.4506 0.9363
C 1.9864 -1.6209 0.7124
C -1.4320 1.6798 0.4326
O 1.1421 -0.7077 1.2951
H 2.3797 -1.2907 -0.2450
H -1.0685 0.2240 -2.5994
C 0.0323 -0.3173 -0.8486